Conformers of COc1cc(C)oc1CCOc1c(OC)n[nH]c1N(C)CCO, computed (isolated molecules, atoms numbered as in the SMILES, hydrogens last, machine-learned potential, ±0.1 kcal/mol)

| conformer | shape | energy above the lowest (kcal/mol) |
| --- | --- | --- |
| 1 | C1-O2-C3-C4 10°; O7-C8-C9-C10 74°; C8-C9-C10-O11 -180°; C9-C10-O11-C12 -179°; C10-O11-C12-C13 -63° | 0.00 |
| 2 | C1-O2-C3-C4 -3°; O7-C8-C9-C10 -75°; C8-C9-C10-O11 174°; C9-C10-O11-C12 177°; C10-O11-C12-C13 -70° | 0.75 |
| 3 | C1-O2-C3-C4 -177°; O7-C8-C9-C10 -82°; C8-C9-C10-O11 -166°; C9-C10-O11-C12 77°; C10-O11-C12-C13 -93° | 0.79 |
| 4 | C1-O2-C3-C4 -4°; O7-C8-C9-C10 -67°; C8-C9-C10-O11 178°; C9-C10-O11-C12 -64°; C10-O11-C12-C13 101° | 1.27 |
| 5 | C1-O2-C3-C4 -173°; O7-C8-C9-C10 -82°; C8-C9-C10-O11 175°; C9-C10-O11-C12 -67°; C10-O11-C12-C13 -47° | 1.27 |